Reaction energies (calculated, isolated molecules, 298.15 K, ±0.8 kcal/mol):

reaction: type; heat of reaction (kcal/mol); ΔG (kcal/mol)
CN(C)COC(=O)NC(Cl)N(C)C + Cl = CN(C)CNC(=O)OCN(C)C + ClCl: reverse of the chlorination of a saturated carbon; 33.1; 32.8